Proton affinities, calculated (isolated molecules, 298.15 K, ±0.5 kcal/mol)

CN(C)c1ccnc(NO)n1

ion formed: atom | proton affinity (kcal/mol)
- CN(C)c1ccnc(NO)[nH+]1: N | 229.5
- CN(C)c1ccnc([NH2+]O)n1: N | 216.9
- C[NH+](C)c1ccnc(NO)n1: N | 215.1

CN(C)c1ccnnc1

- CN(C)c1cc[nH+]nc1: N | 238.4
- CN(C)c1ccn[nH+]c1: N | 231.6
- C[NH+](C)c1ccnnc1: N | 207.8

CN(C)c1ccnnc1C=NC1CCCc2cscc21

- CN(C)c1ccnnc1C=[NH+]C1CCCc2cscc21: N | 240.8
- CN(C)c1cc[nH+]nc1C=NC1CCCc2cscc21: N | 239.6
- C[NH+](C)c1ccnnc1C=NC1CCCc2cscc21: N | 233.1
- CN(C)c1ccn[nH+]c1C=NC1CCCc2cscc21: N | 232.3